Bonds broken and formed, calculated (gas phase, 298.15 K, bond dissociation enthalpies in kJ/mol, machine-learned potential, ±2 kJ/mol)

C=Cc1cccc(CCN(C)C)c1 + O → C=Cc1cccc(O)c1 + CCN(C)C; broken C-C in C=Cc1cccc(CCN(C)C)c1 429, O-H in O 496; formed C-O in C=Cc1cccc(O)c1 466, C-H in CCN(C)C 423; ΔH 925 - 889 = 36 kJ/mol